**Reaction thermochemistry (computed, isolated molecules, 298.15 K, ±0.03 eV)**

{"reaction": "NC1C=C1C1CCC1 + [H][H] -> CCCCC1=CC1N", "reaction_enthalpy_ev": -1.479}
{"reaction": "NC1C=C1C1CCC1 + BrBr -> NC1C(Br)C1(Br)C1CCC1", "reaction_enthalpy_ev": -2.006}
{"reaction": "NC1C=C1C1CCC1 + O -> NC1CC1(O)C1CCC1", "reaction_enthalpy_ev": -1.471}
{"reaction": "NC1C=C1C1CCC1 + Cl -> NC1CC1(Cl)C1CCC1", "reaction_enthalpy_ev": -1.580}
{"reaction": "CC(=O)CC(=O)CCc1ccccc1 + C#N -> CC(=O)CC(O)(C#N)CCc1ccccc1", "reaction_enthalpy_ev": -0.579}
{"reaction": "CC(=O)CC(=O)CCc1ccccc1 + O[N+](=O)[O-] -> CC(=O)CC(=O)CCc1ccc([N+](=O)[O-])cc1 + O", "reaction_enthalpy_ev": -1.393}
{"reaction": "CC(=O)CC(=O)CCc1ccccc1 + C -> CCC(=O)CC(C)=O + Cc1ccccc1", "reaction_enthalpy_ev": 0.121}
{"reaction": "CC(=O)CC(=O)CCc1ccccc1 + [H][H] -> CC(O)CC(=O)CCc1ccccc1", "reaction_enthalpy_ev": -0.752}
{"reaction": "CC(=O)c1nc(C2CC2)c[nH]1 + ClCl -> O=C(CCl)c1nc(C2CC2)c[nH]1 + Cl", "reaction_enthalpy_ev": -1.089}
{"reaction": "CC(=O)c1nc(C2CC2)c[nH]1 + [H][H] -> CC(=O)c1nc(C(C)C)c[nH]1", "reaction_enthalpy_ev": -1.660}
{"reaction": "CC(=O)c1nc(C2CC2)c[nH]1 + CO -> COC(C)(O)c1nc(C2CC2)c[nH]1", "reaction_enthalpy_ev": -0.332}
{"reaction": "CC(=O)c1nc(C2CC2)c[nH]1 + O -> CC(O)(O)c1nc(C2CC2)c[nH]1", "reaction_enthalpy_ev": -0.096}
{"reaction": "O=C(O)C=C=Cc1ccncc1 + ClCl -> O=C(O)C=C=Cc1ccnc(Cl)c1 + Cl", "reaction_enthalpy_ev": -1.327}
{"reaction": "O=C(O)C=C=Cc1ccncc1 + BrBr -> O=C(O)C(Br)C(Br)=Cc1ccncc1", "reaction_enthalpy_ev": -1.258}
{"reaction": "O=C(O)C=C=Cc1ccncc1 + BrBr -> O=C(O)C=C(Br)C(Br)c1ccncc1", "reaction_enthalpy_ev": -1.329}
{"reaction": "O=C(O)C=C=Cc1ccncc1 + CO -> COC(=O)C=C=Cc1ccncc1 + O", "reaction_enthalpy_ev": -0.220}
{"reaction": "O=C(O)C(Br)Cc1ccccc1 + N -> NC(Cc1ccccc1)C(=O)O + Br", "reaction_enthalpy_ev": 0.021}
{"reaction": "O=C(O)C(Br)Cc1ccccc1 -> O=C(O)C=Cc1ccccc1 + Br", "reaction_enthalpy_ev": 0.435}
{"reaction": "O=C(O)C(Br)Cc1ccccc1 + C -> CCc1ccccc1 + O=C(O)CBr", "reaction_enthalpy_ev": 0.311}
{"reaction": "O=C(O)C(Br)Cc1ccccc1 + C -> CC(Br)Cc1ccccc1 + O=CO", "reaction_enthalpy_ev": 0.214}
{"reaction": "C=Cc1ccnc(SC)c1 + Cl -> CSc1cc(C(C)Cl)ccn1", "reaction_enthalpy_ev": -0.602}
{"reaction": "C=Cc1ccnc(SC)c1 + ClCl -> C=Cc1ccnc(SC)c1Cl + Cl", "reaction_enthalpy_ev": -1.211}
{"reaction": "C=Cc1ccnc(SC)c1 + ClCl -> C=Cc1ccnc(SCCl)c1 + Cl", "reaction_enthalpy_ev": -1.131}
{"reaction": "C=Cc1ccnc(SC)c1 + ClCl -> C=Cc1cc(SC)ncc1Cl + Cl", "reaction_enthalpy_ev": -1.199}